Computed forces (meV/Å, ±9) and positions (Å), distorted molecules. Atoms in the order of the SMILES, hydrogens last

# C=C[C@@H](O/C=C/C1CC1)c1ccc([N+](=O)[O-])cc1

Energy above the relaxed shape: 1658 meV

Forces:
C1 1115 927 1828
C2 -873 -2280 -3165
C3 -1262 1217 868
O4 634 -28 -716
C5 799 232 -1112
C6 -537 52 110
C7 2804 1229 -1971
C8 3703 -2319 -432
C9 2508 2530 398
C10 -1844 50 1679
C11 1603 2523 -1979
C12 2730 -4887 -2032
C13 38 1931 435
N14 1670 -4753 -1686
O15 -1653 2761 762
O16 -349 1356 487
C17 -740 3070 -274
C18 819 -2854 252
H19 134 -486 -577
H20 -222 -382 -718
H21 -308 1291 1617
H22 406 120 651
H23 -534 -212 719
H24 -698 -369 431
H25 -1193 -745 1467
H26 -564 -342 -332
H27 -1734 186 822
H28 -448 -553 33
H29 -3787 432 -90
H30 -956 -950 1742
H31 -1771 1801 1148
H32 -423 -30 17
H33 933 -516 -380

Positions:
C1 3.737 -1.060 1.630
C2 2.613 -0.459 1.988
C3 1.390 -0.698 1.104
O4 0.325 -1.133 2.009
C5 -0.818 -1.628 1.436
C6 -1.132 -1.709 0.131
C7 -2.472 -2.284 -0.291
C8 -2.510 -2.962 -1.652
C9 -3.119 -1.693 -1.525
C10 0.990 0.649 0.467
C11 -0.028 1.437 1.049
C12 -0.302 2.770 0.529
C13 0.312 3.008 -0.701
N14 0.024 4.380 -1.301
O15 -0.836 4.979 -0.769
O16 0.569 4.543 -2.395
C17 1.250 2.189 -1.342
C18 1.589 1.094 -0.682
H19 3.806 -1.707 0.796
H20 4.610 -0.862 2.274
H21 2.530 0.167 2.800
H22 1.501 -1.434 0.285
H23 -1.469 -2.012 2.174
H24 -0.446 -1.302 -0.640
H25 -3.081 -2.647 0.455
H26 -3.066 -3.868 -1.683
H27 -1.489 -3.057 -2.172
H28 -2.620 -0.797 -1.920
H29 -4.114 -1.701 -1.503
H30 -0.473 1.205 1.946
H31 -1.042 3.351 0.904
H32 1.791 2.521 -2.219
H33 2.279 0.432 -1.131

# CC(=O)O[C@@H]1C(=O)NC(=O)[C@@H]1[C@@H]1CO1

Energy above the relaxed shape: 817 meV

Forces:
C1 1689 3061 -299
C2 -5080 -1409 -1787
O3 3093 -2164 999
O4 34 2106 485
C5 943 2061 -1015
C6 -2713 629 1386
O7 1774 -444 -914
N8 -1081 -1555 39
C9 3127 701 -1160
O10 -2508 -1044 733
C11 2036 -918 -23
C12 -932 -4008 1861
C13 1855 771 -3516
O14 -1689 2128 -11
H15 -265 -155 237
H16 -79 -1454 -76
H17 -85 -527 462
H18 15 -760 887
H19 237 1236 378
H20 -946 895 -344
H21 407 875 384
H22 182 -99 877
H23 -15 70 418

Positions:
C1 -2.744 -2.095 -0.223
C2 -1.352 -1.684 0.392
O3 -0.551 -2.476 0.684
O4 -1.274 -0.405 0.569
C5 -0.085 -0.031 1.205
C6 -0.207 1.418 1.688
O7 -1.189 1.856 2.282
N8 0.941 2.118 1.374
C9 1.784 1.389 0.605
O10 2.909 1.786 0.242
C11 1.111 0.061 0.265
C12 0.782 0.036 -1.212
C13 1.497 0.730 -2.192
O14 0.226 1.142 -1.772
H15 -3.521 -1.680 0.400
H16 -2.794 -3.128 -0.361
H17 -2.811 -1.545 -1.188
H18 0.148 -0.648 2.030
H19 1.097 3.048 1.640
H20 1.870 -0.758 0.474
H21 0.317 -0.937 -1.529
H22 1.472 0.380 -3.246
H23 2.330 1.386 -1.998

# NC[C@@H](C=O)[C@@H]1CO1

Energy above the relaxed shape: 1038 meV

Forces:
N1 3537 3789 300
C2 -3324 281 2856
C3 -3090 -1915 -2343
C4 869 -454 3176
O5 -228 1007 -2147
C6 -107 1023 1215
C7 294 1710 -2814
O8 916 99 1267
H9 -756 -351 -1025
H10 -1451 -3508 301
H11 982 712 649
H12 589 -194 -2268
H13 1961 -1193 -236
H14 557 435 -72
H15 -303 -309 9
H16 425 -1361 -184
H17 -872 230 1315

Positions:
N1 0.374 -1.983 0.856
C2 -0.663 -1.023 0.817
C3 -0.267 0.386 0.339
C4 0.820 0.966 1.090
O5 1.172 0.511 2.195
C6 0.055 0.191 -1.167
C7 -0.041 1.345 -1.997
O8 -1.035 0.299 -2.138
H9 1.028 -1.749 1.634
H10 0.116 -2.881 0.952
H11 -1.510 -1.426 0.176
H12 -1.120 -0.882 1.925
H13 -1.227 1.078 0.426
H14 1.226 1.887 0.694
H15 0.844 -0.516 -1.385
H16 -0.420 2.354 -1.658
H17 0.630 1.382 -2.916

# COCCC(=S)OCC1CC1

Energy above the relaxed shape: 3814 meV

Forces:
C1 5049 4692 2777
O2 784 -2012 133
C3 1989 -7510 -5644
C4 -4937 3971 5059
C5 1704 -2636 -3184
S6 223 926 255
O7 428 -2541 -2155
C8 -903 67 2640
C9 1688 2359 238
C10 1829 2545 -8512
C11 -1211 -1583 1612
H12 -3913 -1510 -835
H13 -449 -486 290
H14 -922 -2310 -652
H15 -1046 7995 3710
H16 91 475 242
H17 1839 592 -1807
H18 -326 -1159 -82
H19 -245 101 740
H20 -699 346 -1265
H21 284 -882 1174
H22 -2793 -2256 2342
H23 163 -473 3571
H24 1033 139 -508
H25 341 1150 -142

Positions:
C1 -0.560 0.767 3.415
O2 0.262 1.007 2.319
C3 -0.207 1.941 1.452
C4 -1.434 1.528 0.697
C5 -1.555 0.180 0.300
S6 -2.498 -1.108 0.693
O7 -0.593 0.149 -0.651
C8 -0.332 -1.168 -1.451
C9 0.752 -1.026 -2.401
C10 2.160 -1.016 -1.699
C11 1.714 -2.143 -2.616
H12 -1.466 0.418 3.222
H13 0.063 0.150 4.047
H14 -0.541 1.844 3.966
H15 -0.255 2.765 1.877
H16 0.563 1.951 0.668
H17 -2.361 1.580 1.501
H18 -1.577 2.359 -0.028
H19 -1.238 -1.465 -1.985
H20 -0.030 -1.856 -0.602
H21 0.587 -0.316 -3.264
H22 3.041 -0.259 -2.361
H23 2.344 -1.019 -0.718
H24 1.965 -2.231 -3.642
H25 1.433 -3.149 -2.206

# N#Cc1ccc(NC(N)=O)cc1

Energy above the relaxed shape: 4853 meV

Forces:
N1 12605 9548 -20639
C2 -13811 -11437 22563
C3 853 3632 -2280
C4 -1756 -1128 -3973
C5 3781 929 6906
C6 -2859 -1396 -4408
N7 -733 -473 2709
C8 -9710 -7058 -7953
N9 192 65 6862
O10 12488 8116 5662
C11 -2931 -793 4648
C12 2470 -811 -1046
H13 736 464 65
H14 -1700 -368 -2497
H15 -209 190 -697
H16 -1661 -2598 -2168
H17 -629 1465 -3089
H18 2719 1093 -762
H19 155 558 95

Positions:
N1 2.148 2.054 -4.141
C2 1.651 1.695 -3.330
C3 0.985 0.932 -2.142
C4 1.660 1.030 -0.903
C5 1.004 0.400 0.085
C6 -0.255 -0.032 0.109
N7 -0.906 -0.647 1.121
C8 -0.551 -0.599 2.532
N9 -1.342 -1.394 3.243
O10 0.338 -0.093 2.874
C11 -0.934 -0.090 -1.234
C12 -0.403 0.548 -2.284
H13 2.665 1.339 -0.830
H14 1.610 0.436 1.132
H15 -1.778 -1.115 0.976
H16 -1.755 -2.202 2.989
H17 -1.005 -1.632 4.276
H18 -2.052 -0.535 -1.147
H19 -0.864 0.427 -3.260

# N#CC[C@@H]1NC(=O)[C@H]1c1cccs1

Energy above the relaxed shape: 9141 meV

Forces:
N1 9392 -888 14159
C2 -6117 668 -8483
C3 -5066 3458 -6740
C4 -2650 2833 5085
N5 5048 -6367 13526
C6 -4890 5784 -20479
O7 -2412 -2146 6406
C8 -4303 7470 -4458
C9 822 -6008 -5408
C10 -2779 3147 6287
C11 5246 2573 -2243
C12 -3913 -4737 399
S13 1457 950 -1712
H14 3247 -2619 81
H15 674 -449 -426
H16 2841 -4382 -38
H17 2269 685 1065
H18 1965 -1788 1558
H19 778 -603 -1688
H20 -2679 -317 1742
H21 1070 2736 1368

Positions:
N1 0.709 0.034 4.596
C2 0.133 0.071 3.715
C3 -0.558 0.232 2.608
C4 0.373 0.295 1.260
N5 1.227 1.454 1.017
C6 0.738 1.948 0.102
O7 1.208 2.594 -1.024
C8 -0.393 0.562 0.121
C9 -0.397 -0.124 -1.105
C10 0.456 -0.384 -2.392
C11 0.043 -1.488 -3.172
C12 -0.929 -2.167 -2.620
S13 -1.557 -1.576 -1.074
H14 -1.446 1.289 2.618
H15 -1.384 -0.483 2.508
H16 0.839 -0.546 1.079
H17 2.020 1.700 1.510
H18 -1.429 1.194 0.043
H19 1.085 0.505 -2.303
H20 0.829 -1.653 -4.066
H21 -1.385 -3.190 -3.082